# Calculated tautomeric equilibria (isolated molecules, 298.15 K, machine-learned potential, ±3 kJ/mol)

tautomer A	tautomer B	ΔH (A to B) (kJ/mol)	ΔG (A to B) (kJ/mol)
CC(=O)N=c1cc[nH]c(-c2ccccc2)c1	CC(=O)Nc1ccnc(-c2ccccc2)c1	-69.5	-70.1
CC(O)=Nc1ccnc(-c2ccccc2)c1	CC(=O)Nc1ccnc(-c2ccccc2)c1	-42.0	-44.0
C=C(O)N=c1cc[nH]c(-c2ccccc2)c1	CC(=O)Nc1ccnc(-c2ccccc2)c1	-145.2	-148.5
C=C(O)Nc1ccnc(-c2ccccc2)c1	CC(=O)Nc1ccnc(-c2ccccc2)c1	-99.0	-101.5
O=C(CC=CCc1ccccc1)C[N+](=O)[O-]	O=C(C=CCCc1ccccc1)C[N+](=O)[O-]	-12.6	-9.8
[O-][N+](O)=C=C(O)CC=CCc1ccccc1	O=C(C=CCCc1ccccc1)C[N+](=O)[O-]	-194.5	-192.6
O=[N+]([O-])C=C(O)CC=CCc1ccccc1	O=C(C=CCCc1ccccc1)C[N+](=O)[O-]	-8.0	-12.4
O=C(C=[N+]([O-])O)CC=CCc1ccccc1	O=C(C=CCCc1ccccc1)C[N+](=O)[O-]	-44.5	-45.2
CSc1cccc(C(=O)c2cccc3nc[nH]c23)c1	CSc1cccc(C(=O)c2cccc3[nH]cnc23)c1	24.3	22.9
CSc1cccc(C(O)=c2cccc3c2=NC=N3)c1	CSc1cccc(C(=O)c2cccc3[nH]cnc23)c1	-57.9	-60.1
CSc1cccc(C(=O)C2C=CC=C3N=CN=C32)c1	CSc1cccc(C(=O)c2cccc3[nH]cnc23)c1	-148.3	-146.4